One bond to hydrogen stretched or pressed, calculated positions (Å) and forces (kcal/mol/Å, ±0.2). Atoms in the order of the SMILES, hydrogens last

molecule	bond	relaxed length (Å)	length (Å)	force on H, away from its neighbour (kcal/mol/Å)	energy above the relaxed shape (kcal/mol)
C[S@](=O)/C=C/c1ccc([N+](=O)[O-])cc1	C5–H19	1.085	1.302	-94.6	12.5

# C[S@](=O)/C=C/c1ccc([N+](=O)[O-])cc1

Positions:
C1 -4.303 -1.218 0.252
S2 -3.178 -1.852 -1.002
O3 -2.644 -3.135 -0.494
C4 -1.922 -0.624 -0.755
C5 -0.710 -1.026 -0.364
C6 0.468 -0.178 -0.162
C7 0.480 1.192 -0.450
C8 1.619 1.951 -0.243
C9 2.753 1.327 0.257
N10 3.963 2.128 0.476
O11 4.945 1.558 0.925
O12 3.911 3.317 0.197
C13 2.782 -0.026 0.552
C14 1.632 -0.771 0.337
H15 -5.169 -1.876 0.258
H16 -3.794 -1.243 1.213
H17 -4.603 -0.206 -0.011
H18 -2.197 0.393 -1.003
H19 -0.567 -2.299 -0.131
H20 -0.404 1.671 -0.846
H21 1.646 3.007 -0.463
H22 3.685 -0.470 0.938
H23 1.631 -1.829 0.559

Forces:
C1 0.0 -0.7 0.4
S2 -0.9 -1.6 0.2
O3 -1.3 -0.4 -0.3
C4 4.6 -5.9 2.1
C5 9.3 -80.0 14.2
C6 1.0 -5.1 1.1
C7 -0.9 0.6 -0.5
C8 0.0 -0.2 -0.2
C9 0.6 -0.4 0.2
N10 -1.0 0.3 -0.2
O11 0.4 -0.1 0.1
O12 0.3 -0.1 0.1
C13 -0.2 1.1 0.1
C14 0.9 -0.3 0.5
H15 0.3 0.3 -0.1
H16 -0.1 -0.1 -0.2
H17 0.0 0.2 -0.1
H18 0.5 0.0 0.2
H19 -13.2 92.1 -17.3
H20 0.0 0.0 0.1
H21 -0.2 0.0 0.0
H22 0.3 -0.2 0.0
H23 -0.3 0.4 -0.3